**Conformers (computed, isolated molecules, atoms numbered as in the SMILES, hydrogens last, machine-learned potential, ±0.1 kcal/mol)**

**CN(c1nnn[nH]1)[C@@H]1C[C@H]1NC(=O)Nc1ccccc1**

conformer	shape	relative energy (kcal/mol)
1	C1-N2-C3-N4 19°; C1-N2-C8-C9 -70°; C9-C10-N11-C12 155°; C10-N11-C12-O13 -10°; N11-C12-N14-C15 -6°; hydrogen bond N7-H···O13 1.75 Å	0.00
2	C1-N2-C3-N4 20°; C1-N2-C8-C9 -70°; C9-C10-N11-C12 153°; C10-N11-C12-O13 -9°; N11-C12-N14-C15 6°; hydrogen bond N7-H···O13 1.75 Å	0.25
3	C1-N2-C3-N4 -20°; C1-N2-C8-C9 143°; C9-C10-N11-C12 155°; C10-N11-C12-O13 -10°; N11-C12-N14-C15 -179°	7.45
4	C1-N2-C3-N4 8°; C1-N2-C8-C9 -74°; C9-C10-N11-C12 160°; C10-N11-C12-O13 144°; N11-C12-N14-C15 -175°	8.77

**OC1CCCC1**

conformer	shape	relative energy (kcal/mol)
1	H7-O1-C2-C3 173°	0.00
2	H7-O1-C2-C3 -178°	0.98
3	H7-O1-C2-C3 -60°	1.09
4	H7-O1-C2-C3 60°	1.09